Geometry of COC(=O)[C@H]1CC[C@@]2(CSC)CNN[C@@H]2C1, C11H20N2O2S (calculated, isolated molecules, Å, at the energy minimum)

Rotational constants (GHz): 0.899, 0.282, 0.249

36
COC(=O)[C@H]1CC[C@@]2(CSC)CNN[C@@H]2C1 C11H20N2O2S
C 3.9974 0.8720 -2.6309
O 3.1857 1.1346 -1.4813
C 1.8686 1.2177 -1.7360
O 1.4066 1.0891 -2.8418
C 1.0812 1.5137 -0.4736
C -0.4151 1.6455 -0.7868
C -1.1049 0.3060 -1.0720
C -0.8526 -0.6612 0.0775
C -1.5011 -0.1997 1.3915
S -3.2684 0.1358 1.1731
C -3.7219 0.2163 2.9129
C -1.1997 -2.1288 -0.1396
N -0.2775 -2.8468 0.7908
N 0.8473 -1.9698 1.1020
C 0.6693 -0.8206 0.2276
C 1.3787 0.4570 0.6117
H 3.7278 -0.0839 -3.0725
H 5.0184 0.8522 -2.2680
H 3.8664 1.6551 -3.3730
H 1.4590 2.4760 -0.1195
H -0.9037 2.1293 0.0616
H -0.5396 2.3064 -1.6434
H -2.1707 0.4729 -1.2351
H -0.6993 -0.1208 -1.9908
H -1.0337 0.7014 1.7864
H -1.4097 -0.9902 2.1383
H -3.1744 1.0086 3.4197
H -4.7854 0.4367 2.9598
H -3.5326 -0.7363 3.4037
H -2.2331 -2.3597 0.1132
H -1.0192 -2.4017 -1.1826
H 0.1265 -3.6374 0.3094
H 0.6952 -1.6691 2.0593
H 1.0364 -1.1212 -0.7632
H 1.0261 0.8233 1.5773
H 2.4521 0.2978 0.6943